# Reaction energies, calculated (isolated molecules, 298.15 K, machine-learned potential, ±0.8 kcal/mol)

reaction	ΔH (kcal/mol)	ΔG (kcal/mol)
CP(C)(=O)c1cccc(S(C)(=O)=O)c1 + O[N+](=O)[O-] = CP(C)(=O)c1ccc([N+](=O)[O-])c(S(C)(=O)=O)c1 + O	-22.3	-20.6
CP(C)(=O)c1cccc(S(C)(=O)=O)c1 + ClCl = CP(C)(=O)c1cccc(S(=O)(=O)CCl)c1 + Cl	-23.5	-22.6
CP(C)(=O)c1cccc(S(C)(=O)=O)c1 + O[N+](=O)[O-] = CP(C)(=O)c1cc([N+](=O)[O-])cc(S(C)(=O)=O)c1 + O	-26.9	-25.5
CP(C)(=O)c1cccc(S(C)(=O)=O)c1 + ClCl = CP(C)(=O)c1cc(Cl)cc(S(C)(=O)=O)c1 + Cl	-28.0	-27.5
CP(C)(=O)c1cccc(S(C)(=O)=O)c1 + ClCl = CP(C)(=O)c1cc(S(C)(=O)=O)ccc1Cl + Cl	-27.4	-26.6
CP(C)(=O)c1cccc(S(C)(=O)=O)c1 + ClCl = CP(=O)(CCl)c1cccc(S(C)(=O)=O)c1 + Cl	-24.3	-23.5
CP(C)(=O)c1cccc([N+](=O)[O-])c1 + ClCl = CP(C)(=O)c1cccc([N+](=O)[O-])c1Cl + Cl	-21.2	-20.6
CP(C)(=O)c1cccc([N+](=O)[O-])c1 + O[N+](=O)[O-] = CP(C)(=O)c1ccc([N+](=O)[O-])c([N+](=O)[O-])c1 + O	-18.3	-16.9
CP(C)(=O)c1cccc([N+](=O)[O-])c1 + ClCl = CP(C)(=O)c1cc(Cl)cc([N+](=O)[O-])c1 + Cl	-27.6	-27.1
CP(C)(=O)c1cccc([N+](=O)[O-])c1 + O[N+](=O)[O-] = CP(C)(=O)c1cccc([N+](=O)[O-])c1[N+](=O)[O-] + O	-18.0	-16.0
CP(C)(=O)c1cccc([N+](=O)[O-])c1 + 3 [H][H] = CP(C)(=O)c1cccc(N)c1 + 2 O	-110.5	-107.3
CP(C)(=O)c1cccc([N+](=O)[O-])c1 + ClCl = CP(=O)(CCl)c1cccc([N+](=O)[O-])c1 + Cl	-23.9	-23.2